Bond lengths and angles, calculated (isolated molecules, atoms numbered as in the SMILES, hydrogens last):

C=Cc1cc(NO)cc(C(C)C)c1

bond,length (Å)
C1=C2,1.336
C2-C3,1.469
C3:C4,1.398
C4:C5,1.386
C5-N6,1.415
N6-O7,1.423
C5:C8,1.396
C8:C9,1.390
C9-C10,1.511
C10-C11,1.527
C10-C12,1.528
C9:C13,1.394
C13:C3,1.395

angle,value (degrees)
C1-C2-C3,126.5
C2-C3-C4,122.1
C2-C3-C13,118.6
C4-C3-C13,119.3
C3-C4-C5,119.7
C4-C5-N6,121.8
C4-C5-C8,120.5
N6-C5-C8,117.5
C5-N6-O7,111.9
C5-C8-C9,120.5
C8-C9-C10,120.8
C8-C9-C13,118.6
C10-C9-C13,120.6
C9-C10-C11,111.4

C=Cc1cc(O)sc1NC(=O)Nc1c(Cl)cc(OC)c(Br)c1Br

bond,length (Å)
C1=C2,1.341
C2-C3,1.461
C3:C4,1.435
C4:C5,1.353
C5-O6,1.361
C5:S7,1.739
S7:C8,1.730
C8-N9,1.390
N9-C10,1.363
C10=O11,1.215
C10-N12,1.388
N12-C13,1.409
C13:C14,1.392
C14-Cl15,1.722
C14:C16,1.391
C16:C17,1.389
C17-O18,1.344
O18-C19,1.420
C17:C20,1.407
C20-Br21,1.872
C20:C22,1.388
C22-Br23,1.875
C8:C3,1.373
C22:C13,1.408

angle,value (degrees)
C1-C2-C3,127.2
C2-C3-C4,122.7
C2-C3-C8,125.6
C4-C3-C8,111.6
C3-C4-C5,112.3
C4-C5-O6,125.6
C4-C5-S7,113.0
O6-C5-S7,121.1
C5-S7-C8,90.1
S7-C8-N9,122.2
S7-C8-C3,112.9
N9-C8-C3,124.6
C8-N9-C10,124.3
N9-C10-O11,123.5

C=Cc1cc(O[C@H](C)[N+](=O)[O-])c(C=O)nn1

bond,length (Å)
C1=C2,1.335
C2-C3,1.465
C3:C4,1.399
C4:C5,1.372
C5-O6,1.367
O6-C7,1.388
C7-C8,1.503
C7-N9,1.534
N9=O10,1.219
N9-O11,1.217
C5:C12,1.405
C12-C13,1.485
C13=O14,1.210
C12:N15,1.336
N15:N16,1.319
N16:C3,1.344

angle,value (degrees)
C1-C2-C3,125.2
C2-C3-C4,123.4
C2-C3-N16,114.3
C4-C3-N16,122.3
C3-C4-C5,117.8
C4-C5-O6,119.4
C4-C5-C12,117.6
O6-C5-C12,122.8
C5-O6-C7,116.8
O6-C7-C8,109.3
O6-C7-N9,109.4
C8-C7-N9,108.5
C7-N9-O10,114.8
C7-N9-O11,119.1

C=Cc1cc(OC(F)(F)F)ccn1

bond,length (Å)
C1=C2,1.335
C2-C3,1.469
C3:C4,1.392
C4:C5,1.386
C5-O6,1.382
O6-C7,1.350
C7-F8,1.332
C7-F9,1.332
C7-F10,1.317
C5:C11,1.384
C11:C12,1.394
C12:N13,1.326
N13:C3,1.344

angle,value (degrees)
C1-C2-C3,123.6
C2-C3-C4,119.6
C2-C3-N13,118.1
C4-C3-N13,122.3
C3-C4-C5,118.8
C4-C5-O6,114.5
C4-C5-C11,119.9
O6-C5-C11,125.6
C5-O6-C7,120.2
O6-C7-F8,112.5
O6-C7-F9,112.5
O6-C7-F10,107.2
F8-C7-F9,107.5
F8-C7-F10,108.6

C=Cc1cc(OC)c(C(=O)Nc2ccccc2)c(B(O)O)c1O

bond,length (Å)
C1=C2,1.337
C2-C3,1.468
C3:C4,1.393
C4:C5,1.386
C5-O6,1.369
O6-C7,1.416
C5:C8,1.402
C8-C9,1.504
C9=O10,1.227
C9-N11,1.355
N11-C12,1.408
C12:C13,1.397
C13:C14,1.386
C14:C15,1.391
C15:C16,1.389
C16:C17,1.392
C8:C18,1.409
C18-B19,1.593
B19-O20,1.339
B19-O21,1.378
C18:C22,1.405
C22-O23,1.368
C22:C3,1.400
C17:C12,1.395

angle,value (degrees)
C1-C2-C3,125.0
C2-C3-C4,121.7
C2-C3-C22,120.0
C4-C3-C22,118.3
C3-C4-C5,121.0
C4-C5-O6,122.9
C4-C5-C8,120.2
O6-C5-C8,116.9
C5-O6-C7,117.2
C5-C8-C9,119.4
C5-C8-C18,120.3
C9-C8-C18,120.2
C8-C9-O10,121.5
C8-C9-N11,115.0

C=Cc1cc(OC)c(Cl)c(N(C)C)c1C(F)F

bond,length (Å)
C1=C2,1.336
C2-C3,1.474
C3:C4,1.396
C4:C5,1.387
C5-O6,1.349
O6-C7,1.417
C5:C8,1.402
C8-Cl9,1.725
C8:C10,1.397
C10-N11,1.424
N11-C12,1.455
N11-C13,1.455
C10:C14,1.406
C14-C15,1.499
C15-F16,1.370
C15-F17,1.364
C14:C3,1.401

angle,value (degrees)
C1-C2-C3,124.1
C2-C3-C4,119.2
C2-C3-C14,121.8
C4-C3-C14,119.0
C3-C4-C5,121.2
C4-C5-O6,124.2
C4-C5-C8,119.2
O6-C5-C8,116.5
C5-O6-C7,117.1
C5-C8-Cl9,117.6
C5-C8-C10,121.0
Cl9-C8-C10,121.4
C8-C10-N11,123.2
C8-C10-C14,118.7